A molecule relaxed and distorted: computed positions (Å); atoms in the order of the SMILES, hydrogens last

C=C/C=C/C(=C)C(C)C

Relaxed:
23
positions
C 1.876 3.595 -0.443
C 2.044 2.277 -0.610
C 0.999 1.299 -0.377
C 1.183 -0.024 -0.541
C 0.183 -1.073 -0.349
C 0.528 -2.343 -0.621
C -1.187 -0.688 0.165
C -1.125 -0.369 1.661
C -2.254 -1.742 -0.096
H 0.926 3.999 -0.116
H 2.678 4.293 -0.628
H 3.004 1.897 -0.938
H 0.038 1.685 -0.057
H 2.162 -0.366 -0.862
H -0.162 -3.166 -0.517
H 1.527 -2.577 -0.962
H -1.486 0.220 -0.365
H -0.889 -1.275 2.221
H -2.087 0.006 2.012
H -0.363 0.374 1.888
H -3.229 -1.366 0.212
H -2.307 -2.007 -1.152
H -2.059 -2.651 0.475

135.0 kcal/mol higher:
23
positions
C 1.829 3.461 -0.501
C 2.095 2.093 -0.741
C 1.099 1.407 -0.365
C 1.044 -0.078 -0.557
C 0.253 -1.066 -0.425
C 0.438 -2.271 -0.810
C -1.116 -0.769 0.015
C -1.067 -0.373 1.567
C -2.275 -1.719 -0.126
H 1.075 3.972 -0.160
H 2.636 4.308 -0.715
H 3.102 1.972 -0.926
H 0.122 1.874 -0.098
H 1.873 -0.402 -1.050
H -0.191 -3.079 -0.468
H 1.649 -2.398 -0.959
H -1.397 0.223 -0.392
H -0.724 -1.221 2.248
H -1.985 0.243 1.833
H -0.428 0.399 1.833
H -3.190 -1.400 0.274
H -2.406 -2.006 -1.177
H -2.055 -2.494 0.303